Bonds broken and formed, calculated (gas phase, 298.15 K, bond dissociation enthalpies in kJ/mol, ±2 kJ/mol)

CC(=O)CC(=O)SC[SiH3] + methane, C → acetylacetone, CC(=O)CC(C)=O + [SiH3]CS; broken C-S in CC(=O)CC(=O)SC[SiH3] 309.7, C-H in methane, C 438.0; formed C-C in acetylacetone, CC(=O)CC(C)=O 357.6, S-H in [SiH3]CS 354.1; ΔH 747.7 - 711.7 = 36.0 kJ/mol